## Electron affinities of radicals (computed, isolated molecules, 298.15 K, machine-learned potential, ±0.02 eV)

radical,anion,electron affinity (eV)
[CH2]C(=O)OC1CN(Cl)CCO1,[CH2-]C(=O)OC1CN(Cl)CCO1,2.120